Calculated conformers (isolated molecules, atoms numbered as in the SMILES, hydrogens last, ±0.004 eV)

CO[C@@H](CC(=O)O)OC(C)=O

conformer: shape | relative energy (eV)
- 1: C1-O2-C3-C4 172°; O2-C3-C4-C5 -177°; C3-C4-C5-O6 11°; C4-C5-O7-H18 -179°; O2-C3-O8-C9 105° | 0.000
- 2: C1-O2-C3-C4 164°; O2-C3-C4-C5 -72°; C3-C4-C5-O6 -18°; C4-C5-O7-H18 178°; O2-C3-O8-C9 161° | 0.023
- 3: C1-O2-C3-C4 169°; O2-C3-C4-C5 -61°; C3-C4-C5-O6 137°; C4-C5-O7-H18 -179°; O2-C3-O8-C9 159° | 0.047
- 4: C1-O2-C3-C4 172°; O2-C3-C4-C5 69°; C3-C4-C5-O6 78°; C4-C5-O7-H18 179°; O2-C3-O8-C9 169° | 0.084
- 5: C1-O2-C3-C4 174°; O2-C3-C4-C5 65°; C3-C4-C5-O6 136°; C4-C5-O7-H18 7°; O2-C3-O8-C9 158°; hydrogen bond O7-H···O2 1.86 Å | 0.089

O[C@@H](C[SiH3])[C@@H](O)CCl

- 1: H9-O1-C2-C3 -73°; O1-C2-C3-Si4 -47°; O1-C2-C5-O6 -57°; C2-C5-O6-H17 170°; C2-C5-C7-Cl8 -177° | 0.000
- 2: H9-O1-C2-C3 -170°; O1-C2-C3-Si4 -47°; O1-C2-C5-O6 56°; C2-C5-O6-H17 78°; C2-C5-C7-Cl8 -64°; hydrogen bond O1-H···O6 2.25 Å | 0.011
- 3: H9-O1-C2-C3 -69°; O1-C2-C3-Si4 -171°; O1-C2-C5-O6 -61°; C2-C5-O6-H17 170°; C2-C5-C7-Cl8 -177° | 0.016
- 4: H9-O1-C2-C3 -173°; O1-C2-C3-Si4 62°; O1-C2-C5-O6 59°; C2-C5-O6-H17 -179°; C2-C5-C7-Cl8 -176°; hydrogen bond O1-H···O6 2.21 Å | 0.050
- 5: H9-O1-C2-C3 46°; O1-C2-C3-Si4 -173°; O1-C2-C5-O6 -56°; C2-C5-O6-H17 43°; C2-C5-C7-Cl8 68°; hydrogen bond O6-H···O1 2.16 Å | 0.057

O[C@H](CCl)[C@@H](O)C[SiH3]

- 1: H9-O1-C2-C3 -50°; O1-C2-C3-Cl4 58°; O1-C2-C5-O6 59°; C2-C5-O6-H14 -52°; C2-C5-C7-Si8 -179° | 0.000
- 2: H9-O1-C2-C3 -50°; O1-C2-C3-Cl4 58°; O1-C2-C5-O6 56°; C2-C5-O6-H14 -50°; C2-C5-C7-Si8 57°; hydrogen bond O6-H···O1 2.21 Å | 0.009
- 3: H9-O1-C2-C3 -49°; O1-C2-C3-Cl4 59°; O1-C2-C5-O6 58°; C2-C5-O6-H14 -50°; C2-C5-C7-Si8 -100° | 0.052
- 4: H9-O1-C2-C3 -52°; O1-C2-C3-Cl4 60°; O1-C2-C5-O6 177°; C2-C5-O6-H14 172°; C2-C5-C7-Si8 174° | 0.061
- 5: H9-O1-C2-C3 -56°; O1-C2-C3-Cl4 64°; O1-C2-C5-O6 -59°; C2-C5-O6-H14 50°; C2-C5-C7-Si8 -57° | 0.062

Fc1cc2cc(OC[C@@H]3CCC[C@@H](S)C3)ccc2cn1

- 1: C5-C6-O7-C8 0°; C6-O7-C8-C9 -179°; O7-C8-C9-C10 -175°; C12-C13-S14-H33 -179°; C8 on C9 equatorial; S14 on C13 axial | 0.000
- 2: C5-C6-O7-C8 0°; C6-O7-C8-C9 179°; O7-C8-C9-C10 -62°; C12-C13-S14-H33 -63°; C8 on C9 equatorial; S14 on C13 axial | 0.006
- 3: C5-C6-O7-C8 1°; C6-O7-C8-C9 -180°; O7-C8-C9-C10 -62°; C12-C13-S14-H33 -177°; C8 on C9 axial; S14 on C13 equatorial | 0.036
- 4: C5-C6-O7-C8 -1°; C6-O7-C8-C9 179°; O7-C8-C9-C10 64°; C12-C13-S14-H33 -178°; C8 on C9 axial; S14 on C13 equatorial | 0.079
- 5: C5-C6-O7-C8 -177°; C6-O7-C8-C9 177°; O7-C8-C9-C10 -61°; C12-C13-S14-H33 62°; C8 on C9 equatorial; S14 on C13 axial | 0.087